**Isomers (computed, isolated molecules, 298.15 K)**

C8H9BrO2 (±2 kJ/mol):

| isomer | enthalpy above the lowest of these (kJ/mol) |
| --- | --- |
| CC(=O)O[C@H]1C=C[C@H](Br)C=C1 | 35 |
| O=C(O)C[C@H]1C=C[C@@H](Br)C=C1 | 0 |
| COC(=O)[C@H]1C=C[C@H](Br)C=C1 | 52 |
| C=C[C@@H](Br)OC(=O)CC#CC | 189 |

C5H10FP (±0.7 kJ/mol):

| isomer | enthalpy above the lowest of these (kJ/mol) |
| --- | --- |
| CP(C)C/C=C\F | 0 |
| CP(C)C/C=C/F | 4 |

C8H15F3N2O3S (±1.1 kJ/mol):

| isomer | enthalpy above the lowest of these (kJ/mol) |
| --- | --- |
| NS(=O)(=O)[C@@H]1CCC[C@@H](OC(F)(F)F)CCN1 | 0 |
| NS(=O)(=O)[C@@H]1CCC[C@H](OC(F)(F)F)CCN1 | 14 |

C15H19N5OS (±1.3 kJ/mol):

| isomer | enthalpy above the lowest of these (kJ/mol) |
| --- | --- |
| C[C@@H]1SCCC[C@H]1COc1nnc(/N=C/c2ccccn2)[nH]1 | 0 |
| C[C@@H]1SCCC[C@@H]1COc1nnc(/N=C\c2ccccn2)[nH]1 | 25 |

C12H25N3 (±3 kJ/mol):

| isomer | enthalpy above the lowest of these (kJ/mol) |
| --- | --- |
| CN(C)[C@@H]1C[C@@H]2CCCN[C@]2(N(C)C)C1 | 38 |
| CC(C)[C@@]12C[C@H](N(C)C)N[C@@H]1CCCN2 | 0 |
| CC(C)(C)[C@@]12CCNCC[C@@H]1[C@@H](NN)C2 | 132 |
| CNCN(C)[C@@H]1CC[C@H]2CCNC[C@@H]2C1 | 4 |

C12H21N5O (±1.2 kJ/mol):

| isomer | enthalpy above the lowest of these (kJ/mol) |
| --- | --- |
| C1CC[C@@H]2NCCC[C@H]2C[C@@H](Oc2nnn[nH]2)C1 | 4 |
| C1CC[C@@H]2NCCC[C@H]2C[C@H](Oc2nnn[nH]2)C1 | 0 |
| C1CC[C@@H]2NCCC[C@@H]2C[C@@H](Oc2nnn[nH]2)C1 | 5 |
| C1CC[C@@H]2NCCC[C@@H]2C[C@H](Oc2nnn[nH]2)C1 | 15 |